Electron affinities of radicals, calculated (isolated molecules, 298.15 K, ±0.5 kcal/mol)

radical                               anion                                  electron affinity (kcal/mol)
NCc1scnc1N[O]                         NCc1scnc1N[O-]                         29.5
NCc1scnc1[N]O                         NCc1scnc1[N-]O                         33.0
[NH]Cc1occ(N)c1C=CC12CCCCC1COCN2      [NH-]Cc1occ(N)c1C=CC12CCCCC1COCN2      33.3
[NH]c1coc(CN)c1C=CC12CCCCC1COCN2      [NH-]c1coc(CN)c1C=CC12CCCCC1COCN2      34.5
NCc1occ(N)c1C=CC12CCCCC1COC[N]2       NCc1occ(N)c1C=CC12CCCCC1COC[N-]2       39.6
NCc1oncc1[O]                          NCc1oncc1[O-]                          52.7
[NH]Cc1snc2c([N+](=O)[O-])cnc(Cl)c12  [NH-]Cc1snc2c([N+](=O)[O-])cnc(Cl)c12  53.9
NCc1nsnc1C[O]                         NCc1nsnc1C[O-]                         65.5
NCn1c([O])nnc1S(N)(=O)=O              NCn1c([O-])nnc1S(N)(=O)=O              78.7
[NH]S(=O)(=O)c1nnc(O)n1CN             [NH-]S(=O)(=O)c1nnc(O)n1CN             90.3